# Conformers, calculated (gas phase, atoms numbered as in the SMILES, hydrogens last, machine-learned potential, ±0.004 eV)

## CCN1CC[C@H](/C=C/[C@@H]2O[C@@H](F)[C@@]2(F)CN)[C@@H](CCO)C1

conformer: shape | energy above the lowest (eV)
- 1: C1-C2-N3-C4 168°; C5-C6-C7-C8 118°; C7-C8-C9-O10 0°; C11-C13-C15-N16 55°; C13-C15-N16-H38 65°; C2 on N3 equatorial; C7 on C6 equatorial; C18 on C17 equatorial | 0.000
- 2: C1-C2-N3-C4 169°; C5-C6-C7-C8 -5°; C7-C8-C9-O10 -125°; C11-C13-C15-N16 168°; C13-C15-N16-H38 55°; C2 on N3 equatorial; C7 on C6 equatorial; C18 on C17 equatorial | 0.043
- 3: C1-C2-N3-C4 -169°; C5-C6-C7-C8 124°; C7-C8-C9-O10 -123°; C11-C13-C15-N16 56°; C13-C15-N16-H38 66°; C2 on N3 equatorial; C7 on C6 axial; C18 on C17 axial | 0.114
- 4: C1-C2-N3-C4 -171°; C5-C6-C7-C8 -109°; C7-C8-C9-O10 -1°; C11-C13-C15-N16 -73°; C13-C15-N16-H38 64°; C2 on N3 axial; C7 on C6 equatorial; C18 on C17 equatorial | 0.134
- 5: C1-C2-N3-C4 -168°; C5-C6-C7-C8 -56°; C7-C8-C9-O10 -137°; C11-C13-C15-N16 170°; C13-C15-N16-H38 56°; C2 on N3 axial; C7 on C6 equatorial; C18 on C17 equatorial | 0.157

## CCN1CC[C@H](N(C)COC2(Br)CC2)[C@H](N)[C@H]2CC[C@H]21

- 1: C1-C2-N3-C4 63°; C5-C6-N7-C8 -33°; C6-N7-C9-O10 -69°; N7-C9-O10-C11 -169°; C9-O10-C11-Br12 -71° | 0.000
- 2: C1-C2-N3-C4 -68°; C5-C6-N7-C8 80°; C6-N7-C9-O10 79°; N7-C9-O10-C11 170°; C9-O10-C11-Br12 71° | 0.071
- 3: C1-C2-N3-C4 -152°; C5-C6-N7-C8 167°; C6-N7-C9-O10 -83°; N7-C9-O10-C11 173°; C9-O10-C11-Br12 73°; hydrogen bond N16-H···O10 2.03 Å | 0.077
- 4: C1-C2-N3-C4 -152°; C5-C6-N7-C8 161°; C6-N7-C9-O10 64°; N7-C9-O10-C11 178°; C9-O10-C11-Br12 -73° | 0.085
- 5: C1-C2-N3-C4 -171°; C5-C6-N7-C8 175°; C6-N7-C9-O10 61°; N7-C9-O10-C11 178°; C9-O10-C11-Br12 72° | 0.091

## CCN1CC[C@H](N(C)COC2(Br)CC2)[C@@H](N)[C@H]2CC[C@H]21

- 1: C1-C2-N3-C4 75°; C5-C6-N7-C8 -46°; C6-N7-C9-O10 -69°; N7-C9-O10-C11 167°; C9-O10-C11-Br12 71° | 0.000
- 2: C1-C2-N3-C4 -76°; C5-C6-N7-C8 80°; C6-N7-C9-O10 82°; N7-C9-O10-C11 176°; C9-O10-C11-Br12 72°; hydrogen bond N16-H···N7 2.24 Å | 0.019
- 3: C1-C2-N3-C4 -76°; C5-C6-N7-C8 76°; C6-N7-C9-O10 -161°; N7-C9-O10-C11 70°; C9-O10-C11-Br12 67° | 0.050
- 4: C1-C2-N3-C4 -75°; C5-C6-N7-C8 143°; C6-N7-C9-O10 69°; N7-C9-O10-C11 -177°; C9-O10-C11-Br12 -73° | 0.058
- 5: C1-C2-N3-C4 -68°; C5-C6-N7-C8 83°; C6-N7-C9-O10 82°; N7-C9-O10-C11 -176°; C9-O10-C11-Br12 74°; hydrogen bond N16-H···N7 2.22 Å | 0.083

## CCN1CC[C@H](Oc2ccccc2NO)C[C@H](F)C1

- 1: C1-C2-N3-C4 162°; C5-C6-O7-C8 76°; C6-O7-C8-C9 6°; C12-C13-N14-O15 31°; C13-N14-O15-H35 -124° | 0.000
- 2: C1-C2-N3-C4 -62°; C5-C6-O7-C8 164°; C6-O7-C8-C9 -3°; C12-C13-N14-O15 31°; C13-N14-O15-H35 -122° | 0.006
- 3: C1-C2-N3-C4 60°; C5-C6-O7-C8 -176°; C6-O7-C8-C9 -48°; C12-C13-N14-O15 28°; C13-N14-O15-H35 -119°; hydrogen bond N14-H···N3 2.28 Å | 0.007
- 4: C1-C2-N3-C4 -75°; C5-C6-O7-C8 76°; C6-O7-C8-C9 3°; C12-C13-N14-O15 29°; C13-N14-O15-H35 -123° | 0.033
- 5: C1-C2-N3-C4 -169°; C5-C6-O7-C8 70°; C6-O7-C8-C9 68°; C12-C13-N14-O15 31°; C13-N14-O15-H35 -124° | 0.044

## CCN1CC[C@H]2NC[C@H](CO)[C@@H]21

- 1: C1-C2-N3-C4 69°; C8-C9-C10-O11 -171°; C9-C10-O11-H29 58°; hydrogen bond O11-H···N3 2.03 Å | 0.000
- 2: C1-C2-N3-C4 180°; C8-C9-C10-O11 -169°; C9-C10-O11-H29 51°; hydrogen bond O11-H···N3 2.02 Å | 0.047
- 3: C1-C2-N3-C4 67°; C8-C9-C10-O11 -70°; C9-C10-O11-H29 -60°; hydrogen bond O11-H···N3 2.10 Å | 0.051
- 4: C1-C2-N3-C4 175°; C8-C9-C10-O11 -75°; C9-C10-O11-H29 -57°; hydrogen bond O11-H···N3 2.08 Å | 0.088
- 5: C1-C2-N3-C4 -69°; C8-C9-C10-O11 -169°; C9-C10-O11-H29 57°; hydrogen bond O11-H···N3 2.02 Å | 0.093

## CCN1CC[C@H]2NC[C@@H](CO)[C@H]21

- 1: C1-C2-N3-C4 -66°; C8-C9-C10-O11 57°; C9-C10-O11-H29 44°; hydrogen bond O11-H···N3 1.91 Å | 0.000
- 2: C1-C2-N3-C4 -66°; C8-C9-C10-O11 57°; C9-C10-O11-H29 43°; hydrogen bond O11-H···N3 1.92 Å | 0.028
- 3: C1-C2-N3-C4 -171°; C8-C9-C10-O11 63°; C9-C10-O11-H29 50°; hydrogen bond O11-H···N3 1.91 Å | 0.056
- 4: C1-C2-N3-C4 -171°; C8-C9-C10-O11 63°; C9-C10-O11-H29 54°; hydrogen bond O11-H···N3 1.92 Å | 0.075
- 5: C1-C2-N3-C4 -64°; C8-C9-C10-O11 178°; C9-C10-O11-H29 -64°; hydrogen bond O11-H···N3 1.98 Å | 0.083